## Bond dissociation enthalpies, calculated (gas phase, 298.15 K, machine-learned potential, ±2 kJ/mol)

### C#Cc1cc(OC(C)=O)[nH]n1

bond: radicals formed | bond dissociation enthalpy (kJ/mol)
C-O: C#Cc1cc([O])[nH]n1 + C[C]=O (acetyl radical) | 279
C-C: C#Cc1cc(O[C]=O)[nH]n1 + [CH3] (methyl radical) | 405
C-H: C#Cc1cc(OC([CH2])=O)[nH]n1 + [H] (hydrogen atom) | 411
N-H: C#CC1=N[N]C(OC(C)=O)=C1 + [H] (hydrogen atom) | 415
C-O: C#Cc1c[c][nH]n1 + CC([O])=O | 441
C-H: C#Cc1[c]c(OC(C)=O)[nH]n1 + [H] (hydrogen atom) | 512
C-H: [C]#Cc1cc(OC(C)=O)[nH]n1 + [H] (hydrogen atom) | 548
C-C: [C]#C + CC(=O)Oc1c[c]n[nH]1 | 599

### C#Cc1cc(OC)[nH]n1

C-O: C#Cc1cc([O])[nH]n1 + [CH3] (methyl radical) | 234
N-H: C#CC1=N[N]C(OC)=C1 + [H] (hydrogen atom) | 393
C-H: C#Cc1cc(O[CH2])[nH]n1 + [H] (hydrogen atom) | 415
C-O: C#Cc1c[c][nH]n1 + C[O] (methoxy radical) | 450
C-H: C#Cc1[c]c(OC)[nH]n1 + [H] (hydrogen atom) | 509
C-H: [C]#Cc1cc(OC)[nH]n1 + [H] (hydrogen atom) | 545
C-C: [C]#C + COc1c[c]n[nH]1 | 598